# Bond dissociation enthalpies (calculated, gas phase, 298.15 K, some bonds left out, machine-learned potential, ±0.5 kcal/mol)

## CC(=O)NCNCCO

bond	radicals formed	bond dissociation enthalpy (kcal/mol)
C-C	[CH3] (methyl radical) + O=[C]NCNCCO	89.6
C-N	C[C]=O (acetyl radical) + [NH]CNCCO	98.0
C-N	CC([NH])=O + [CH2]NCCO	90.9
C-N	[CH2]NC(C)=O + [NH]CCO	79.2
C-N	CC(=O)NC[NH] + [CH2]CO	85.8
C-O	[CH2]CNCNC(C)=O + [OH] (hydroxyl radical)	95.4
C-H	[CH2]C(=O)NCNCCO + [H] (hydrogen atom)	98.3
N-H	CC(=O)[N]CNCCO + [H] (hydrogen atom)	108.7
C-H	CC(=O)N[CH]NCCO + [H] (hydrogen atom)	90.7
N-H	CC(=O)NC[N]CCO + [H] (hydrogen atom)	96.0
C-H	CC(=O)NCN[CH]CO + [H] (hydrogen atom)	93.6
C-H	CC(=O)NCNC[CH]O + [H] (hydrogen atom)	91.7
O-H	CC(=O)NCNCC[O] + [H] (hydrogen atom)	106.7

## CC(=O)NCNCCl

bond	radicals formed	bond dissociation enthalpy (kcal/mol)
C-C	[CH3] (methyl radical) + O=[C]NCNCCl	89.7
C-N	C[C]=O (acetyl radical) + [NH]CNCCl	98.3
C-N	CC([NH])=O + [CH2]NCCl	93.6
C-N	[CH2]NC(C)=O + [NH]CCl	84.3
C-N	CC(=O)NC[NH] + [CH2]Cl	88.2
C-H	[CH2]C(=O)NCNCCl + [H] (hydrogen atom)	100.6
N-H	CC(=O)[N]CNCCl + [H] (hydrogen atom)	108.5
C-H	CC(=O)N[CH]NCCl + [H] (hydrogen atom)	96.9
N-H	CC(=O)NC[N]CCl + [H] (hydrogen atom)	103.1
C-H	CC(=O)NCN[CH]Cl + [H] (hydrogen atom)	95.7

## CC(=O)NCNCO

bond	radicals formed	bond dissociation enthalpy (kcal/mol)
C-C	[CH3] (methyl radical) + O=[C]NCNCO	89.7
C-N	C[C]=O (acetyl radical) + [NH]CNCO	99.3
C-N	CC([NH])=O + [CH2]NCO	93.4
C-N	[CH2]NC(C)=O + [NH]CO	83.0
C-N	CC(=O)NC[NH] + [CH2]O	88.6
C-H	[CH2]C(=O)NCNCO + [H] (hydrogen atom)	98.6
N-H	CC(=O)[N]CNCO + [H] (hydrogen atom)	109.1
C-H	CC(=O)N[CH]NCO + [H] (hydrogen atom)	94.9
N-H	CC(=O)NC[N]CO + [H] (hydrogen atom)	101.1
C-H	CC(=O)NCN[CH]O + [H] (hydrogen atom)	95.8
O-H	CC(=O)NCNC[O] + [H] (hydrogen atom)	107.4

## CC(=O)OCNCBr

bond	radicals formed	bond dissociation enthalpy (kcal/mol)
C-C	[CH3] (methyl radical) + O=[C]OCNCBr	95.6
C-O	C[C]=O (acetyl radical) + [O]CNCBr	100.8
C-O	CC([O])=O + [CH2]NCBr	87.0
C-N	[CH2]OC(C)=O + [NH]CBr	91.5
C-N	CC(=O)OC[NH] + [CH2]Br	90.4
C-Br	[CH2]NCOC(C)=O + [Br] (bromine atom)	67.6
C-H	[CH2]C(=O)OCNCBr + [H] (hydrogen atom)	98.9
C-H	CC(=O)O[CH]NCBr + [H] (hydrogen atom)	98.7
N-H	CC(=O)OC[N]CBr + [H] (hydrogen atom)	103.4
C-H	CC(=O)OCN[CH]Br + [H] (hydrogen atom)	97.6

## CC(=O)OCNCC#N

bond	radicals formed	bond dissociation enthalpy (kcal/mol)
C-C	[CH3] (methyl radical) + N#CCNCO[C]=O	94.9
C-O	C[C]=O (acetyl radical) + N#CCNC[O]	101.4
C-O	CC([O])=O + [CH2]NCC#N	88.1
C-N	[CH2]OC(C)=O + N#CC[NH]	90.2
C-N	CC(=O)OC[NH] + [CH2]C#N	78.3
C-C	[CH2]NCOC(C)=O + [C]#N	111.9
C-H	[CH2]C(=O)OCNCC#N + [H] (hydrogen atom)	98.2
C-H	CC(=O)O[CH]NCC#N + [H] (hydrogen atom)	99.1
N-H	CC(=O)OC[N]CC#N + [H] (hydrogen atom)	101.3
C-H	CC(=O)OCN[CH]C#N + [H] (hydrogen atom)	84.0

## CC(=O)OCNCC=O

bond	radicals formed	bond dissociation enthalpy (kcal/mol)
C-C	[CH3] (methyl radical) + O=[C]OCNCC=O	94.7
C-O	C[C]=O (acetyl radical) + [O]CNCC=O	101.0
C-O	CC([O])=O + [CH2]NCC=O	87.1
C-N	[CH2]OC(C)=O + [NH]CC=O	88.6
C-N	CC(=O)OC[NH] + [CH2]C=O	80.2
C-C	[CH2]NCOC(C)=O + [CH]=O (formyl radical)	76.9
C-H	[CH2]C(=O)OCNCC=O + [H] (hydrogen atom)	99.0
C-H	CC(=O)O[CH]NCC=O + [H] (hydrogen atom)	97.8
N-H	CC(=O)OC[N]CC=O + [H] (hydrogen atom)	100.6
C-H	CC(=O)OCN[CH]C=O + [H] (hydrogen atom)	78.4
C-H	CC(=O)OCNC[C]=O + [H] (hydrogen atom)	88.6

## CC(=O)OCNCCl

bond	radicals formed	bond dissociation enthalpy (kcal/mol)
C-C	[CH3] (methyl radical) + O=[C]OCNCCl	95.3
C-O	C[C]=O (acetyl radical) + [O]CNCCl	100.9
C-O	CC([O])=O + [CH2]NCCl	87.4
C-N	[CH2]OC(C)=O + [NH]CCl	90.9
C-N	CC(=O)OC[NH] + [CH2]Cl	89.0
C-Cl	[CH2]NCOC(C)=O + [Cl] (chlorine atom)	81.1
C-H	[CH2]C(=O)OCNCCl + [H] (hydrogen atom)	98.9
C-H	CC(=O)O[CH]NCCl + [H] (hydrogen atom)	99.0
N-H	CC(=O)OC[N]CCl + [H] (hydrogen atom)	102.7
C-H	CC(=O)OCN[CH]Cl + [H] (hydrogen atom)	98.6

## CC(=O)OCNCN

bond	radicals formed	bond dissociation enthalpy (kcal/mol)
C-C	[CH3] (methyl radical) + NCNCO[C]=O	92.9
C-O	C[C]=O (acetyl radical) + NCNC[O]	100.4
C-O	CC([O])=O + [CH2]NCN	87.2
C-N	[CH2]OC(C)=O + [NH]CN	87.5
C-N	CC(=O)OC[NH] + [CH2]N	82.5
C-N	[CH2]NCOC(C)=O + [NH2] (amino radical)	81.7
C-H	[CH2]C(=O)OCNCN + [H] (hydrogen atom)	98.5
C-H	CC(=O)O[CH]NCN + [H] (hydrogen atom)	97.2
N-H	CC(=O)OC[N]CN + [H] (hydrogen atom)	99.5
C-H	CC(=O)OCN[CH]N + [H] (hydrogen atom)	92.4
N-H	CC(=O)OCNC[NH] + [H] (hydrogen atom)	101.7